**Computed geometry (gas phase, Å, at the energy minimum)**

54
C17H33NO2Si
O -0.0356 -3.1956 0.1537
O -1.0631 -2.6567 -1.8857
H -2.5604 0.4292 1.2476
H -1.8017 -3.6478 2.2190
H 3.7596 0.9831 0.1950
H -1.9341 3.0724 -0.5073
H -0.0251 1.8621 -4.1042
C 0.3027 -1.8176 0.5060
H 1.2221 -1.9181 -1.3405
C -0.9660 2.7562 -0.9023
C -1.1938 -2.9674 2.8140
H 2.6986 2.9556 1.2422
H 2.2727 -0.0008 -1.3404
H -1.3809 -4.3244 -0.8106
H -1.1643 -0.3029 -3.6145
H 0.9102 2.6098 -2.8366
C 1.0855 1.3435 -0.2546
H -3.1472 -1.1787 0.8203
C -0.3107 -0.6663 -3.0436
H -1.5444 -0.7581 -1.2575
C 3.0825 0.4141 0.8523
H -0.0753 0.8246 2.9214
H -0.3245 3.6432 -0.9021
C -0.7048 -1.2917 -1.7240
H 1.5576 0.3420 -3.3492
H 2.9899 -0.5957 0.4623
N 1.7839 1.0517 1.0104
H 2.4098 2.0430 2.7392
H 1.2559 -1.9187 1.0342
C -1.1521 2.2722 -2.3327
C 0.6918 0.4606 -2.6963
H -0.4654 2.0711 1.0576
H 1.5825 2.2094 -0.7307
H 0.1748 -1.4439 -3.6339
H -0.6456 -0.3111 4.1524
H 0.9450 -0.5183 3.4102
C 0.5547 -1.1823 -0.8751
H -3.1650 -0.6479 2.4949
H -2.0370 -2.8165 -0.0947
C -2.5903 -0.6113 1.5654
C 0.1426 1.8539 -3.0243
Si -0.8964 -1.3317 1.9527
H -1.7074 -2.7914 3.7614
H -0.9731 0.8059 -0.0158
C 1.9980 2.2815 1.7598
C -0.3732 1.7128 0.0340
H -0.2521 -3.4747 3.0266
C -0.0861 -0.2202 3.2181
H -1.6135 3.0728 -2.9142
H -1.8632 1.4407 -2.3441
H 3.5499 0.3476 1.8340
H 1.0675 2.8221 1.9115
C -1.1912 -3.2712 -0.6275
C 1.2059 0.1795 -1.2340

Structure: CN(C)[C@@H]1CCCC[C@@H]2C[C@H]3OCO[C@H]([Si](C)(C)C)[C@@H]3[C@@H]21

38
C11H23NO2S
C 0.7987 2.2537 0.9543
O -2.9108 -0.4995 -1.6980
H -1.7599 -1.3733 0.7369
O -0.8859 -0.1206 -3.0866
H -0.4518 -0.5494 1.5448
H 1.4187 0.2588 1.4671
H -3.1951 0.5516 0.8772
H 2.4880 1.0674 0.3562
H 1.9522 -2.9892 -0.2343
C 0.8255 0.1773 -0.6222
H -1.7648 -2.7992 -2.7090
S -1.4973 -0.6673 -1.9079
H 2.3303 -1.7102 0.9230
H -1.8727 2.5054 0.5135
C -1.1776 -2.4044 -1.8824
C -0.7011 0.0816 -0.4945
N 1.4646 -1.1019 -0.9420
C 1.6078 -2.0335 0.1616
H -1.0626 1.1000 -0.6614
H 0.6489 -2.2019 0.6479
H 1.5965 2.8767 1.3608
C -1.2726 -0.4033 0.8441
H 3.0871 -1.8974 -1.9713
C -2.2652 0.5876 1.4463
H -0.3119 3.2364 2.4755
H -2.4978 0.2578 2.4613
C -1.7698 2.0359 1.4952
H 0.4589 2.7669 0.0489
H -0.1148 -2.5598 -2.0277
C 1.4336 0.9041 0.5869
H 0.9970 0.8021 -1.5009
C 2.7289 -0.9254 -1.6336
H 2.5790 -0.2948 -2.5079
H -2.4532 2.5858 2.1441
H -1.5279 -2.8298 -0.9464
H -0.1010 1.5362 2.7888
H 3.5140 -0.4800 -1.0059
C -0.3359 2.2558 1.9978

Structure: CN(C)[C@@H]1CCCCCC[C@@H]1S(C)(=O)=O

38
C11H23NO2S
H -2.5681 -1.8705 -3.1575
H 3.3684 0.5491 2.5020
C -0.5489 0.2009 0.2358
H -0.4843 1.7409 1.6845
H -2.7613 -0.6420 1.3872
H -2.7792 -0.5159 -1.9893
H -0.6537 -0.7273 0.7981
H 4.0091 -0.8947 0.5540
O -1.1733 -2.4601 -0.7686
O 0.1866 -2.1481 -2.8204
H -3.0677 2.1763 -0.8385
H 2.9515 1.2052 0.9493
H 1.2837 1.2987 2.9608
C 3.0302 -0.9592 1.0356
C 0.1088 -0.1585 -1.1024
C -2.0467 2.0095 -0.4951
H -1.8280 2.7591 0.2774
C -2.7993 0.4101 1.1104
H -0.0608 0.6380 -1.8314
H 0.8596 -0.3338 2.5233
H 2.3731 -2.3735 -0.4459
C 1.6091 -0.4365 -1.0243
H -1.7780 -0.3029 -3.4703
C 0.2569 1.1879 1.1043
H 2.0917 0.5181 -0.8146
H 1.1095 -1.7960 0.5857
C 2.7026 0.4040 1.6496
N -1.9268 0.6409 -0.0254
C -2.1150 -0.9928 -2.7012
H 1.9529 -0.7481 -2.0078
H 0.7601 1.9330 0.4810
H -1.3774 2.1884 -1.3355
H -2.5382 1.0174 1.9900
H 3.1305 -1.6944 1.8372
C 1.9961 -1.4742 0.0398
S -0.7069 -1.6091 -1.8300
H -3.8235 0.6572 0.8314
C 1.2566 0.6031 2.1206

Structure: CN(C)[C@@H]1CCCCCC[C@H]1S(C)(=O)=O

31
C11H17N3
H 1.7376 0.7655 1.7747
N -0.6509 1.0656 -1.5707
H 1.0511 -0.1170 -2.9682
H -0.1561 3.6618 1.1798
C -0.8585 -1.8861 -2.1456
H -1.1494 0.5228 2.7171
C 1.3676 -1.0442 -2.4781
N 0.4064 -1.5423 -1.5121
C 0.3445 -0.7551 -0.2928
H 0.2182 0.1955 3.7630
H -1.5571 -2.2694 -1.4046
C -0.0236 -1.2440 2.2038
H -0.6055 -1.8866 2.8671
C -0.8738 3.2116 -0.8018
H -0.4515 -2.5327 0.5567
H 0.8860 2.0890 2.5473
C -0.2818 2.9011 0.4206
H -1.3237 -1.0454 -2.6655
C -0.1094 0.1860 2.7222
C -0.0785 0.7034 -0.4261
N -1.0565 2.3233 -1.7678
H -0.6685 -2.6850 -2.8633
H -1.2191 4.2120 -1.0240
C -0.5053 -1.4655 0.7737
C 0.1349 1.6064 0.6364
H -1.5520 -1.1649 0.6812
H 1.5166 -1.8048 -3.2448
H 1.0142 -1.5834 2.2780
H 1.3752 -0.7372 0.0836
C 0.7448 1.1922 1.9434
H 2.3244 -0.8725 -1.9831

Structure: CN(C)[C@@H]1CCCCc2ccnnc21

49
C14H28N6O
N 1.9325 -1.3981 1.1046
H 2.1970 -0.9623 -0.9553
H -3.0023 1.8486 -0.8540
H 3.7628 0.6480 1.1062
H 1.0086 3.0206 3.2813
H -0.6494 3.4640 2.8332
C 1.1080 0.8145 1.7997
C 2.7203 -0.8600 0.0016
H 0.4127 0.5735 -2.3942
H 2.6602 -3.3395 0.9550
C -0.7991 0.9887 3.2739
H 1.1178 -3.1889 1.8031
H 3.5758 1.0075 -0.6077
C 0.2489 2.9579 2.4854
H -1.1671 2.5345 -2.3901
C -1.2226 -0.7820 -2.7538
H -2.4011 1.5434 -3.1445
H -0.1484 0.8472 4.1517
H 3.6322 -1.4581 -0.0539
H 1.8163 0.8101 2.6480
N -0.7468 -2.1823 -2.8456
C 3.0701 0.5901 0.2635
H -0.9968 -2.6603 -3.7028
H -2.1990 -0.6957 -3.2413
N -2.5782 -0.2042 -0.8326
H -1.3867 1.4660 -0.2740
C 1.7002 -2.8235 0.9571
C -1.5019 -1.0265 -1.2793
C 0.7718 -0.6678 1.5342
H 2.1056 2.4324 0.7809
C -1.6460 -2.5115 -1.7105
H -1.2583 -3.2894 -1.0560
C -2.1372 1.2101 -1.0284
H -0.2933 0.7488 -4.0078
N -0.2430 -0.9579 -0.4952
H -2.7116 -0.3350 0.1657
C -0.5165 0.5296 -2.9636
N -0.0892 1.5823 2.1498
O -2.9701 -2.8286 -2.0504
C -1.5758 1.5241 -2.4292
H 1.1368 1.4041 -0.2650
H -1.6158 1.6481 3.5614
H 1.1722 -3.0768 0.0305
H 0.4537 -1.1279 2.4710
C 1.8226 1.4000 0.5864
H -1.2277 0.0311 2.9921
H 0.6146 3.4955 1.6157
H -3.4957 -2.0295 -1.9150
N -0.4613 -0.7151 0.6982

Structure: CN(C)[C@@H]1CCCN(C)[C@@H]1/N=N/[C@@]12NCCC[C@H]1N[C@@H]2O

37
C9H20BN3O4
O -1.8947 1.1400 3.7088
H 1.3521 -2.1302 -2.4636
O 0.4555 -0.3391 3.5109
O -2.5260 2.7945 2.4689
C -1.3798 1.0355 1.3770
N -1.8678 -0.2784 1.2500
C 0.5952 -0.1307 -0.6872
H 0.3290 2.2069 1.8799
O 2.1376 -0.3642 1.9447
H -1.2972 -0.9922 1.6732
C 0.6778 1.2402 0.0092
C 2.2316 0.4219 -2.4183
H 3.0495 -2.0243 -1.9800
H -1.0595 0.6815 -1.8638
C 0.1411 1.2176 1.4449
H -3.3205 -1.4217 0.3066
H 0.1576 2.0038 -0.5741
H 1.7257 1.5417 0.0454
H 2.4017 -0.1513 1.0437
H 0.4903 -0.8937 0.0867
H 2.1426 1.4702 -2.1397
C -0.6235 -0.2928 -1.6279
H -1.7933 1.6576 0.5859
C -2.5719 -0.6734 0.0412
B 0.9358 0.1376 2.3387
H 1.5892 0.2404 -3.2908
N -1.9940 1.7120 2.6291
C 2.0296 -1.8309 -1.6513
H -3.1214 0.2009 -0.3127
H -0.2795 -0.7026 -2.5790
H -2.3807 -1.5086 -1.9013
H 1.8244 -2.4530 -0.7807
H -1.2340 -2.1577 -0.7505
N 1.9053 -0.4303 -1.2859
H -0.3835 0.0668 3.7668
H 3.2618 0.2356 -2.7168
C -1.7060 -1.2295 -1.0880

Structure: CN(C)[C@@H]1CCCN[C@@H]([N+](=O)[O-])[C@@H](B(O)O)C1